Relaxed molecules, calculated positions (Å). Atoms in the order of the SMILES, hydrogens last

C=C[C@@H](OC/C=C/C(=C)C)P(C)C:

C1: at (0.66, 2.09, -2.22)
C2: at (0.95, 0.92, -2.80)
C3: at (0.76, -0.42, -2.16)
O4: at (0.46, -0.32, -0.78)
C5: at (1.61, -0.15, 0.02)
C6: at (1.22, 0.18, 1.42)
C7: at (-0.03, 0.40, 1.82)
C8: at (-0.42, 0.74, 3.19)
C9: at (-1.71, 0.95, 3.48)
C10: at (0.65, 0.85, 4.24)
P11: at (-0.58, -1.35, -3.06)
C12: at (-2.05, -0.47, -2.39)
C13: at (-0.61, -2.85, -2.01)
H14: at (0.27, 2.12, -1.21)
H15: at (0.80, 3.02, -2.74)
H16: at (1.33, 0.90, -3.82)
H17: at (1.67, -1.02, -2.30)
H18: at (2.21, -1.07, 0.00)
H19: at (2.24, 0.65, -0.39)
H20: at (2.05, 0.25, 2.12)
H21: at (-0.83, 0.32, 1.10)
H22: at (-2.47, 0.87, 2.72)
H23: at (-2.03, 1.20, 4.48)
H24: at (0.21, 1.11, 5.20)
H25: at (1.18, -0.10, 4.35)
H26: at (1.38, 1.61, 3.97)
H27: at (-2.94, -0.99, -2.73)
H28: at (-2.03, -0.45, -1.30)
H29: at (-2.07, 0.54, -2.77)
H30: at (-1.46, -3.47, -2.30)
H31: at (-0.69, -2.60, -0.95)
H32: at (0.29, -3.44, -2.18)

NC(=O)C1=C[C@@H](Oc2ccccc2)C1:

N1: at (-2.17, -3.62, 2.45)
C2: at (-1.62, -2.40, 2.70)
O3: at (-1.72, -1.82, 3.77)
C4: at (-0.84, -1.81, 1.59)
C5: at (-0.38, -2.25, 0.40)
C6: at (0.36, -0.97, 0.12)
O7: at (-0.08, -0.34, -1.06)
C8: at (0.46, 0.88, -1.35)
C9: at (1.34, 1.57, -0.51)
C10: at (1.81, 2.82, -0.91)
C11: at (1.42, 3.38, -2.11)
C12: at (0.53, 2.69, -2.93)
C13: at (0.05, 1.44, -2.56)
C14: at (-0.23, -0.43, 1.47)
H15: at (-2.78, -4.00, 3.15)
H16: at (-2.22, -3.98, 1.52)
H17: at (-0.46, -3.17, -0.15)
H18: at (1.45, -1.07, 0.12)
H19: at (1.65, 1.15, 0.43)
H20: at (2.50, 3.35, -0.26)
H21: at (1.79, 4.35, -2.41)
H22: at (0.22, 3.12, -3.87)
H23: at (-0.63, 0.89, -3.18)
H24: at (0.49, -0.17, 2.25)
H25: at (-0.94, 0.38, 1.33)